**Geometry (calculated, isolated molecules, Å, at the energy minimum)**

30
C12H15NO2
C 1.1265 2.8983 -0.2361
H -0.8469 3.7697 -0.3568
C -1.1259 -4.0851 1.6040
C 0.7339 1.5253 -0.7659
O 0.6310 0.7417 1.4862
C 0.4371 0.5040 0.3103
C -0.2976 -1.1845 -1.4388
C -0.0842 -0.8372 -0.1059
H 0.9826 3.8810 -2.1595
H -0.0950 -0.4750 -2.2279
H 2.5956 3.2638 -1.7967
O -1.2590 -5.2555 1.2987
H 0.2242 4.5798 0.7838
C -0.8259 -3.0369 0.5756
C 1.7153 3.7383 -1.3626
C -0.7650 -2.4548 -1.7644
H -0.4891 3.0247 1.2090
N -1.2195 -3.6573 2.8923
H -1.5117 -4.3368 3.5707
H 1.8855 2.7536 0.5347
H -1.3321 -2.6868 3.1117
H -0.1404 -1.4767 1.9147
H -0.9226 -2.7215 -2.7995
H 1.5354 1.1103 -1.3864
C -0.0681 3.6061 0.3916
H -1.3788 -4.3735 -0.9919
H 2.0065 4.7238 -1.0001
C -0.3498 -1.7723 0.8960
H -0.1371 1.6121 -1.4230
C -1.0250 -3.3786 -0.7637
SMILES: CC(C)CC(=O)c1cccc(C(N)=O)c1

20
C9H9BrO
H 2.8392 1.9896 0.6768
H -1.1680 -1.7849 0.4097
H 0.6124 -0.8888 1.8014
H -0.4979 1.3054 -2.4769
H -2.0202 -2.7227 -1.4902
C 1.0937 0.7468 0.4934
H -3.3940 -2.0231 -2.3732
O -1.9370 -0.7053 -1.9702
C -0.9610 -0.2856 -1.1260
Br 1.6276 0.3560 3.9201
H -3.1932 -1.6856 -0.6403
C -0.2458 0.8420 -1.5340
H 1.3202 2.2079 -1.0668
C -2.6707 -1.8516 -1.5835
C 2.5259 1.2853 2.5499
C 2.1864 1.3465 1.2594
C 0.3758 -0.3856 0.8779
C -0.6415 -0.9030 0.0799
C 0.7666 1.3381 -0.7373
H 3.3814 1.8189 2.9298
SMILES: COc1ccc(/C=C\Br)cc1

26
C10H9F2NO4
H -0.8756 -1.2882 1.9453
O -2.3320 -1.1174 -1.6513
H 2.8722 -0.8017 -1.6716
H 2.5078 2.5851 0.8997
C 2.0450 1.7304 0.4326
C 2.7926 0.9123 -0.3974
H 0.1028 2.0497 1.2739
O 4.8487 0.4894 -1.3475
C 0.1324 0.3118 0.0169
C -2.8755 -1.6712 1.3955
H -3.5402 -1.8132 0.5463
H -1.0652 -2.1713 0.4249
O -2.2678 1.1220 -1.5739
C -2.0322 -0.1024 -1.0774
H -2.6827 0.9992 -2.4375
H 0.4716 -1.3479 -1.3086
F -2.8987 -2.8017 2.1455
C 0.7061 1.4207 0.6341
H -1.7771 0.7755 0.8311
C 0.9136 -0.4917 -0.8161
N 4.2086 1.2333 -0.6200
O 4.6578 2.2239 -0.0633
C 2.2517 -0.1965 -1.0301
F -3.3884 -0.6689 2.1667
C -1.4530 -1.3482 1.0229
C -1.3227 -0.0330 0.2591
SMILES: O=C(O)[C@@H](CC(F)F)c1ccc([N+](=O)[O-])cc1

34
C13H10N6O4S
C -1.4602 2.7762 1.6979
C 0.7122 -0.6139 -1.6885
C -0.9377 0.8417 4.5386
C 0.4073 -1.1033 -3.8729
H 3.9154 -4.2217 -3.3029
H -2.6042 5.5291 0.6392
H 0.2878 -2.1287 5.8181
C -0.1220 0.3298 -2.2472
H -1.5581 1.5498 6.4866
H 2.9238 -4.9653 -4.5888
H -0.1973 1.0334 0.1584
N -1.0869 1.7447 2.5285
C 1.9212 -2.6873 -2.5573
C -0.8205 1.5141 -1.7442
N -0.2911 0.0124 -3.5702
N -1.3343 1.9108 3.7561
C 1.0474 -1.5234 -2.7196
C -1.1019 0.7713 5.8965
H 0.4135 -1.5267 -4.8606
O -1.6981 3.8601 -0.2053
O 2.0643 -3.3727 -3.7053
S -0.1686 -0.5994 3.9596
C -2.1763 4.5703 0.8675
C -0.1367 -1.1645 5.5851
N -0.6308 1.7541 -0.3979
O 2.4534 -3.0009 -1.5207
H -0.8653 0.5650 -4.1847
C -1.2516 2.7199 0.3484
O -1.4979 2.2165 -2.4669
N -2.0606 3.9923 2.0059
H 2.5179 -5.2178 -2.8678
C 2.9140 -4.5202 -3.6008
H 1.0671 -0.6727 -0.6734
N -0.6451 -0.3730 6.4886
SMILES: COC(=O)c1c[nH]c(C(=O)Nc2ocnc2/N=N/c2cncs2)c1